Computed conformers (gas phase, atoms numbered as in the SMILES, hydrogens last, ±0.4 kJ/mol):

C[C@H]1[C@H](NN)C[C@H](C(F)F)C[C@H]2CCN[C@@]21N(C)C:

conformer: shape, relative energy (kJ/mol)
- 1: C2-C3-N4-N5 165°; C3-N4-N5-H26 32°; C6-C7-C8-F9 63°; N15-C16-N17-C18 53°, 0.0
- 2: C2-C3-N4-N5 165°; C3-N4-N5-H26 33°; C6-C7-C8-F9 -61°; N15-C16-N17-C18 53°, 1.9
- 3: C2-C3-N4-N5 -70°; C3-N4-N5-H26 -31°; C6-C7-C8-F9 -62°; N15-C16-N17-C18 53°, 2.1
- 4: C2-C3-N4-N5 169°; C3-N4-N5-H26 92°; C6-C7-C8-F9 -180°; N15-C16-N17-C18 -70°, 5.8
- 5: C2-C3-N4-N5 98°; C3-N4-N5-H26 -86°; C6-C7-C8-F9 63°; N15-C16-N17-C18 51°, 5.9

C[C@H]1[C@H](NN)C[C@@H](C(F)F)C[C@@H]2CCN[C@@]21N(C)C:

- 1: C2-C3-N4-N5 164°; C3-N4-N5-H26 -147°; C6-C7-C8-F9 -175°; N15-C16-N17-C18 91°; hydrogen bond N4-H···N15 2.15 Å, 0.0
- 2: C2-C3-N4-N5 160°; C3-N4-N5-H26 -83°; C6-C7-C8-F9 66°; N15-C16-N17-C18 173°; hydrogen bond N4-H···N15 2.20 Å, 0.6
- 3: C2-C3-N4-N5 168°; C3-N4-N5-H26 34°; C6-C7-C8-F9 59°; N15-C16-N17-C18 -40°, 4.9
- 4: C2-C3-N4-N5 -56°; C3-N4-N5-H26 -146°; C6-C7-C8-F9 57°; N15-C16-N17-C18 66°, 7.7

C[C@H]1[C@@H](NN)C[C@H](C(F)F)C[C@@H]2CCN[C@]21N(C)C:

- 1: C2-C3-N4-N5 -159°; C3-N4-N5-H26 -92°; C6-C7-C8-F9 165°; N15-C16-N17-C18 71°, 0.0
- 2: C2-C3-N4-N5 -166°; C3-N4-N5-H26 -92°; C6-C7-C8-F9 179°; N15-C16-N17-C18 70°, 4.9
- 3: C2-C3-N4-N5 -72°; C3-N4-N5-H26 88°; C6-C7-C8-F9 -63°; N15-C16-N17-C18 65°, 9.2
- 4: C2-C3-N4-N5 -54°; C3-N4-N5-H26 94°; C6-C7-C8-F9 -66°; N15-C16-N17-C18 71°, 11.7
- 5: C2-C3-N4-N5 -168°; C3-N4-N5-H26 -90°; C6-C7-C8-F9 61°; N15-C16-N17-C18 73°, 16.9

C[C@H]1[C@H](NO)[C@]2(C(F)(F)F)CS[C@]2(F)C[C@@]1(C)C(N)=O:

- 1: C2-C3-N4-O5 -55°; C3-N4-O5-H27 -124°; C3-C6-C7-F8 173°; C15-C16-C18-N19 -129°; C16-C18-N19-H35 180°, 0.0
- 2: C2-C3-N4-O5 -62°; C3-N4-O5-H27 124°; C3-C6-C7-F8 -178°; C15-C16-C18-N19 -66°; C16-C18-N19-H35 168°, 8.5
- 3: C2-C3-N4-O5 -52°; C3-N4-O5-H27 -131°; C3-C6-C7-F8 172°; C15-C16-C18-N19 5°; C16-C18-N19-H35 11°, 9.3
- 4: C2-C3-N4-O5 -39°; C3-N4-O5-H27 -136°; C3-C6-C7-F8 -60°; C15-C16-C18-N19 -58°; C16-C18-N19-H35 171°, 11.2

C[C@H]1[C@H](NO)[C@]2(C(F)(F)F)CS[C@@]2(F)C[C@@]1(C)C(N)=O:

- 1: C2-C3-N4-O5 174°; C3-N4-O5-H27 -120°; C3-C6-C7-F8 -75°; C15-C16-C18-N19 30°; C16-C18-N19-H35 174°, 0.0
- 2: C2-C3-N4-O5 173°; C3-N4-O5-H27 -120°; C3-C6-C7-F8 -74°; C15-C16-C18-N19 -179°; C16-C18-N19-H35 173°, 0.1
- 3: C2-C3-N4-O5 174°; C3-N4-O5-H27 -119°; C3-C6-C7-F8 -71°; C15-C16-C18-N19 -41°; C16-C18-N19-H35 -170°, 2.3
- 4: C2-C3-N4-O5 158°; C3-N4-O5-H27 135°; C3-C6-C7-F8 171°; C15-C16-C18-N19 -49°; C16-C18-N19-H35 9°, 11.5
- 5: C2-C3-N4-O5 -44°; C3-N4-O5-H27 -131°; C3-C6-C7-F8 177°; C15-C16-C18-N19 -52°; C16-C18-N19-H35 -176°, 16.6

C[C@H]1[C@H](NO)[C@@]2(C(F)(F)F)CS[C@@]2(F)C[C@]1(C)C(N)=O:

- 1: C2-C3-N4-O5 166°; C3-N4-O5-H27 122°; C3-C6-C7-F8 -50°; C15-C16-C18-N19 -38°; C16-C18-N19-H35 -174°, 0.0
- 2: C2-C3-N4-O5 -41°; C3-N4-O5-H27 -115°; C3-C6-C7-F8 -60°; C15-C16-C18-N19 120°; C16-C18-N19-H35 -178°; C1 on C2 equatorial; N4 on C3 equatorial; C7 on C6 axial; C11 on C6 axial; S12 on C13 axial; F14 on C13 equatorial; C17 on C16 axial; C18 on C16 equatorial, 2.3
- 3: C2-C3-N4-O5 163°; C3-N4-O5-H27 120°; C3-C6-C7-F8 -55°; C15-C16-C18-N19 115°; C16-C18-N19-H35 -2°; C1 on C2 equatorial; N4 on C3 equatorial; C7 on C6 axial; C11 on C6 axial; S12 on C13 axial; F14 on C13 equatorial; C17 on C16 axial; C18 on C16 equatorial, 4.2
- 4: C2-C3-N4-O5 77°; C3-N4-O5-H27 126°; C3-C6-C7-F8 -77°; C15-C16-C18-N19 120°; C16-C18-N19-H35 179°; C1 on C2 equatorial; N4 on C3 equatorial; C7 on C6 axial; C11 on C6 equatorial; S12 on C13 axial; F14 on C13 equatorial; C17 on C16 axial; C18 on C16 equatorial, 5.4
- 5: C2-C3-N4-O5 175°; C3-N4-O5-H27 -125°; C3-C6-C7-F8 -172°; C15-C16-C18-N19 -52°; C16-C18-N19-H35 178°, 6.5